Enthalpies of homolysis, calculated (isolated molecules, 298.15 K, ±1.7 kJ/mol)

CC#CC1CO1 (propynyloxirane):

bond	radicals formed	enthalpy of homolysis (kJ/mol)
C-C	[CH3] (methyl radical) + [C]#CC1CO1	529.0
C-C	[C]#CC + [CH]1CO1	536.4
C-H	[CH2]C#CC1CO1 + [H] (hydrogen atom)	379.5
C-H	CC#C[C]1CO1 + [H] (hydrogen atom)	406.5
C-H	CC#CC1[CH]O1 + [H] (hydrogen atom)	433.3

CC#CC=O:

bond	radicals formed	enthalpy of homolysis (kJ/mol)
C-C	[CH3] (methyl radical) + [C]#CC=O	530.9
C-C	[C]#CC + [CH]=O (formyl radical)	481.6
C-H	[CH2]C#CC=O + [H] (hydrogen atom)	377.0
C-H	CC#C[C]=O + [H] (hydrogen atom)	367.3

CC#CCCF:

bond	radicals formed	enthalpy of homolysis (kJ/mol)
C-C	[CH3] (methyl radical) + [C]#CCCF	526.3
C-C	[C]#CC + [CH2]CF	522.9
C-C	[CH2]C#CC + [CH2]F	336.8
C-F	[CH2]CC#CC + [F] (fluorine atom)	475.9
C-H	[CH2]C#CCCF + [H] (hydrogen atom)	381.8
C-H	CC#C[CH]CF + [H] (hydrogen atom)	376.5
C-H	CC#CC[CH]F + [H] (hydrogen atom)	420.8

CC#CCCl:

bond	radicals formed	enthalpy of homolysis (kJ/mol)
C-C	[CH3] (methyl radical) + [C]#CCCl	530.6
C-C	[C]#CC + [CH2]Cl	502.0
C-Cl	[CH2]C#CC + [Cl] (chlorine atom)	293.3
C-H	[CH2]C#CCCl + [H] (hydrogen atom)	381.5
C-H	CC#C[CH]Cl + [H] (hydrogen atom)	363.7